Geometry of COCN(C)c1cccc(C(=O)OCC(F)F)c1C=O, C13H15F2NO4, calculated (gas phase, Å, at the energy minimum)

35
C13H15F2NO4
C 1.4224 0.5088 0.6517
C 1.4893 -1.7918 4.1442
H -2.9709 2.0229 -4.8168
C -1.9115 -1.8376 -0.5852
F 2.4451 0.3298 4.4373
H 3.3231 -1.0012 3.2517
H -2.3278 3.4604 -3.9940
C 0.9451 1.3480 -2.3356
F 3.5201 -1.4140 5.2020
C 0.2912 -0.3228 0.1862
O 0.6849 -1.4007 3.0326
H -2.1520 2.0968 -1.3040
H -2.7684 -2.4234 -0.8862
C 0.0360 -1.5601 0.7881
H -0.9881 3.1535 -2.1455
H -2.2939 -0.2774 -2.0125
O 1.5950 -3.0614 1.8015
C -1.6605 -0.6229 -1.2093
O -1.7364 1.6101 -3.2705
H 1.7471 -2.8450 4.0787
H 0.9075 -1.5873 5.0384
C -1.0560 -2.3223 0.3974
O 2.3821 0.0592 1.2418
H 1.2095 2.3740 -2.5885
H -3.6122 2.4988 -3.2294
N -0.2334 1.3682 -1.4695
C -2.7133 2.4464 -3.8513
H 1.7852 0.8956 -1.8156
H 0.7634 0.7924 -3.2577
C 0.8912 -2.0929 1.8939
H 1.3395 1.5832 0.4373
H -1.2374 -3.2787 0.8664
C -0.5498 0.1388 -0.8408
C -1.3170 2.1166 -2.0114
C 2.7509 -0.9643 4.1747

Rotational constants (GHz): 0.776, 0.157, 0.141